Computed geometry (gas phase, Å, at the energy minimum)

17
C5H5F3O4
F 2.3864 0.9551 -0.3867
C -2.0921 0.4690 0.1731
H -2.4497 0.5604 -0.8519
C -0.9798 -1.5125 0.4760
O -0.7788 -2.6457 0.7745
H -2.7118 1.0637 0.8349
H 0.0763 -0.6477 -1.1758
O 1.2815 -0.7599 0.5148
C -0.6132 0.8307 0.2353
H -0.3291 1.1067 1.2547
O -2.1788 -0.9014 0.5955
F 3.4327 -0.7087 0.4966
C 2.3585 -0.3792 -0.1842
F 2.4191 -0.9409 -1.3901
H 0.5359 2.1492 -0.5975
O -0.3793 1.8709 -0.6757
C 0.0221 -0.5096 -0.0934
SMILES: O=C1OC[C@H](O)[C@H]1OC(F)(F)F

17
C5H5F3O4
O -1.4240 -0.2496 -1.3510
H 0.9903 -0.3020 0.9625
C 0.6731 -1.3197 -1.5688
C 1.3151 0.7626 -0.8556
F 0.3384 1.0405 2.8334
F -1.5304 2.0236 2.4084
O 1.8342 1.8330 -0.8455
C -0.7382 1.0374 2.0512
H 1.2914 -2.1098 -1.1442
H -0.7868 -1.6789 0.0127
H -1.8816 0.3803 -0.7869
F -1.3725 -0.1228 2.2714
O 1.4986 -0.1655 -1.8168
H 0.2484 -1.6377 -2.5150
O -0.4281 1.1986 0.7507
C -0.4046 -0.8622 -0.6006
C 0.3767 0.1723 0.1942
SMILES: O=C1OC[C@H](O)[C@@H]1OC(F)(F)F

16
C4H8O3Si
H -0.8792 0.6164 1.3580
O -1.9001 -1.8083 0.2474
C -1.3301 -0.8219 -0.1152
O -1.5316 -0.2776 -1.3443
O 1.4567 0.1879 -0.8993
H 1.9812 -0.2170 2.1149
H -0.4070 0.9921 -2.4861
H 1.8834 0.7134 -1.5790
H 0.1447 -1.5942 2.8134
C -0.7947 0.9403 -1.4715
C -0.3159 0.0027 0.6497
C 0.3115 0.8776 -0.4212
H -1.4659 1.7812 -1.2906
H 1.3888 -2.1871 0.8347
H 0.5810 1.8697 -0.0568
Si 0.8772 -1.0751 1.6459
SMILES: O=C1OC[C@H](O)[C@@H]1[SiH3]

26
C9H11F3O3
C 0.0639 2.2052 1.3914
F 1.5132 -1.2637 -2.4661
C 1.0227 2.9286 0.4197
C 0.3272 0.9063 0.5993
H 0.7627 3.9352 0.1030
H -0.0348 2.0033 -1.2566
C -1.2674 -0.7923 1.6225
H -1.3231 -3.2195 -0.3424
O -1.7354 -2.0188 1.2668
O -1.2439 -0.4158 2.7546
H 2.0438 2.9264 0.7967
O 0.7232 -1.6827 -0.4307
C -0.6107 -1.1723 -0.6202
H 0.2955 2.2013 2.4520
F 2.4617 -2.7112 -1.1833
C 1.3004 -2.1915 -1.5251
H -1.6985 0.5197 0.0352
H -2.6050 -2.0105 -0.6078
C -1.6327 -2.1979 -0.1505
H -0.7450 -0.8725 -1.6565
H 1.6417 1.4250 -1.1736
C -0.8226 -0.0452 0.3752
H 1.1725 0.3712 1.0301
C 0.7970 1.7777 -0.5865
H -0.9646 2.5414 1.2544
F 0.5581 -3.1477 -2.1016
SMILES: O=C1OC[C@H](OC(F)(F)F)[C@@H]1C1CCC1

27
C11H9F3O4
O 0.1467 0.0149 -0.8840
H -3.9573 1.0532 0.2188
H 1.5818 1.7745 0.6025
F -4.2456 -1.4987 0.8629
C 4.2457 -0.1453 -0.2491
C -3.0463 -2.0729 0.6882
O -2.3226 2.2841 0.1340
O -0.3068 2.9109 -0.6212
C -2.9412 1.0727 0.5958
H -2.9496 1.0557 1.6854
F -2.9223 -3.0568 1.5529
H 4.1631 -1.8500 -1.5541
C -0.6898 0.5939 0.0709
H 1.7032 -1.7048 -1.8824
C 2.1332 0.9538 0.1702
C 3.5099 0.8593 0.3633
C 3.5985 -1.0667 -1.0688
H -0.2658 0.5124 1.0783
F -3.0440 -2.5818 -0.5442
C 1.5014 0.0141 -0.6336
H 4.0042 1.5910 0.9861
C -2.0546 -0.0482 0.0571
C 2.2270 -0.9933 -1.2608
O -2.0401 -1.2056 0.8896
C -1.0264 2.0628 -0.1953
H 5.3131 -0.2072 -0.0974
H -2.3153 -0.3222 -0.9651
SMILES: O=C1OC[C@H](OC(F)(F)F)[C@H]1Oc1ccccc1

23
C9H7F3O4
H -0.2542 1.6983 -0.0174
H 4.0301 -0.8064 1.7582
C -3.1060 0.7375 0.1903
H 1.8552 -0.8936 3.4104
F -2.5049 1.5012 1.1093
C 1.9654 -0.5825 2.3886
O -2.2914 0.4145 -0.8253
O 0.0938 -0.2674 -2.4894
O 1.2758 1.6236 -2.2807
O 0.8285 -0.1475 1.7764
F -4.1351 1.3981 -0.2987
C 3.0162 -0.5253 1.5382
C -0.6725 -1.1256 -1.6360
C -1.0832 -0.2699 -0.4509
H -1.5292 -1.4866 -2.1953
C 1.1780 0.1961 0.5043
H -0.0467 -1.9576 -1.3160
C 0.0760 0.7176 -0.3538
H 3.0417 0.1863 -0.6070
C 0.5681 0.7954 -1.7954
H -1.2446 -0.8483 0.4545
F -3.5626 -0.3422 0.8346
C 2.5017 -0.0156 0.3013
SMILES: O=C1OC[C@H](OC(F)(F)F)[C@H]1c1ccco1